**Reaction thermochemistry, calculated (gas phase, 298.15 K, ±3 kJ/mol)**

reaction,type,reaction enthalpy (kJ/mol)
CS(=O)(=O)C1CCCC(C=NO)N1 + water (O) → CS(=O)(=O)C1CCCC(C=O)N1 + hydroxylamine (NO),reverse of the oxime formation,54.0
CS(=O)(=O)C1CCC(Cl)C(C=O)N1 + hydrogen chloride (Cl) → CS(=O)(=O)C1CCCC(C=O)N1 + chlorine (ClCl),reverse of the chlorination of a saturated carbon,125.4
CS(=O)(=O)C1CCCC(Cc2ccccc2[N+](=O)[O-])N1 + water (O) → CS(=O)(=O)C1CCCC(Cc2ccccc2)N1 + nitric acid (O[N+](=O)[O-]),reverse of the nitration of the aromatic ring with nitric acid,117.3
CS(=O)(=O)C1CCCC(Cc2cccc([N+](=O)[O-])c2)N1 + water (O) → CS(=O)(=O)C1CCCC(Cc2ccccc2)N1 + nitric acid (O[N+](=O)[O-]),reverse of the nitration of the aromatic ring with nitric acid,126.0
CS(=O)(=O)C1(Cl)CCCC(Cl)N1 + hydrogen chloride (Cl) → CS(=O)(=O)C1CCCC(Cl)N1 + chlorine (ClCl),reverse of the chlorination of a saturated carbon,110.9
CS(=O)(=O)C1CCCC(Cl)(Cl)N1 + hydrogen chloride (Cl) → CS(=O)(=O)C1CCCC(Cl)N1 + chlorine (ClCl),reverse of the chlorination of a saturated carbon,114.9